**Geometry and vibrations (computed, isolated molecules, Å, at the energy minimum)**

**O=C/C=C/[C@H](O)Br, C4H5BrO2**

Vibrational wavenumbers, cm⁻¹: 57, 134, 153, 180, 290, 315, 334, 393, 550, 635, 667, 844, 976, 1005, 1018, 1128, 1158, 1208, 1247, 1299, 1321, 1420, 1452, 1692, 1754, 2928, 3092, 3177, 3217, 3837
Zero-point energy: 53.6 kcal/mol
Entropy at 298.15 K (vibrations below 60 cm^-1 counted as 60): 377.2 J/(mol K)
Rotational constants (GHz): 4.339, 0.669, 0.608

12
O=C/C=C/[C@H](O)Br C4H5BrO2
O 1.8462 -1.7411 2.2183
C 0.8536 -1.5427 1.5558
C 0.7108 -0.4271 0.6108
C -0.4249 -0.2868 -0.0790
C -0.6714 0.8002 -1.0564
O 0.4360 1.6014 -1.1933
Br -2.2351 1.8448 -0.3873
H -0.0220 -2.2129 1.6302
H 1.5400 0.2567 0.5010
H -1.2411 -0.9858 0.0577
H -1.0465 0.4191 -2.0040
H 0.2543 2.2742 -1.8540

**OCC/N=C/C=C/C1CC1, C8H13NO**

Vibrational wavenumbers, cm⁻¹: 31, 67, 85, 98, 131, 194, 242, 272, 308, 372, 444, 461, 479, 560, 576, 781, 828, 840, 865, 894, 914, 924, 972, 978, 1002, 1053, 1076, 1079, 1106, 1123, 1131, 1163, 1205, 1214, 1222, 1231, 1261, 1275, 1322, 1359, 1381, 1382, 1427, 1443, 1475, 1483, 1513, 1518, 1682, 1710, 2988, 3006, 3008, 3073, 3102, 3124, 3148, 3152, 3177, 3179, 3236, 3249, 3789
Zero-point energy: 124.9 kcal/mol
Entropy at 298.15 K (vibrations below 60 cm^-1 counted as 60): 433.8 J/(mol K)
Rotational constants (GHz): 5.775, 0.356, 0.350

23
OCC/N=C/C=C/C1CC1 C8H13NO
O -3.4866 -3.1523 0.0789
C -2.7902 -2.9030 1.2817
C -1.2968 -2.7944 1.0314
N -1.0727 -1.7392 0.0611
C -0.1839 -0.8666 0.3293
C 0.1095 0.2343 -0.5699
C 1.0510 1.1459 -0.2885
C 1.4082 2.2770 -1.1487
C 2.8506 2.7274 -1.1918
C 1.8322 3.5756 -0.5018
H -3.1092 -2.5497 -0.5701
H -3.0006 -3.7331 1.9539
H -3.1457 -1.9809 1.7534
H -0.7601 -2.6209 1.9723
H -0.9507 -3.7331 0.5947
H 0.4043 -0.9169 1.2541
H -0.4657 0.2844 -1.4861
H 1.6052 1.0551 0.6427
H 0.8504 2.3558 -2.0710
H 3.5525 2.1796 -0.5813
H 3.2349 3.0610 -2.1428
H 1.8429 3.6027 0.5775
H 1.5208 4.4913 -0.9790

**OCC/N=C/C=C\C1CC1, C8H13NO**

Vibrational wavenumbers, cm⁻¹: 26, 44, 80, 118, 125, 174, 234, 269, 355, 364, 463, 476, 515, 566, 671, 757, 776, 828, 842, 884, 913, 944, 981, 990, 1008, 1057, 1078, 1083, 1105, 1112, 1128, 1130, 1167, 1206, 1225, 1229, 1248, 1263, 1350, 1375, 1382, 1388, 1442, 1451, 1473, 1482, 1515, 1519, 1658, 1701, 2991, 3008, 3054, 3073, 3103, 3143, 3144, 3148, 3150, 3187, 3231, 3244, 3788
Zero-point energy: 125.0 kcal/mol
Entropy at 298.15 K (vibrations below 60 cm^-1 counted as 60): 433.1 J/(mol K)
Rotational constants (GHz): 3.687, 0.469, 0.438

23
OCC/N=C/C=C\C1CC1 C8H13NO
O 2.4550 -1.4873 3.3855
C 2.7196 -1.5405 1.9996
C 1.4619 -1.8843 1.2215
N 0.4520 -0.8874 1.5258
C -0.1938 -0.3820 0.5488
C -1.2217 0.6236 0.7770
C -1.9645 1.1798 -0.1918
C -1.8613 0.8867 -1.6463
C -0.5712 1.0997 -2.3915
C -1.7297 2.0305 -2.6126
H 1.6401 -0.9827 3.4770
H 3.1181 -0.5853 1.6420
H 3.4786 -2.3057 1.8466
H 1.0948 -2.8508 1.5722
H 1.6748 -1.9526 0.1479
H -0.0067 -0.6962 -0.4814
H -1.3802 0.9031 1.8104
H -2.7252 1.8952 0.1007
H -2.4724 0.0609 -1.9896
H 0.2667 1.4783 -1.8252
H -0.3173 0.4057 -3.1782
H -1.6544 3.0217 -2.1903
H -2.2632 1.9697 -3.5483